# Tautomers (computed, isolated molecules, 298.15 K, from a machine-learned potential, ±0.4 kcal/mol)

tautomer A,tautomer B,ΔH (A to B) (kcal/mol),ΔG (A to B) (kcal/mol)
CC(=O)OCSC(C)=O,C=C(O)SCOC(C)=O,17.1,18.7
CC(=O)OCSC(C)=O,C=C(O)OCSC(C)=O,26.3,26.9
CC(=O)OCSC(C)=O,C=C(O)OCSC(=C)O,46.1,47.7
C=Cc1nsc(CC)n1,C=CC1=NC(=CC)SN1,25.3,24.6
C=Cc1nsc(CC)n1,C=CC1=NSC(=CC)N1,20.4,19.0
CC(=O)NC1C(=O)OCC1C1CC1,CC(O)=NC1=C(O)OCC1C1CC1,36.7,36.7
CC(=O)NC1C(=O)OCC1C1CC1,CC(O)=NC1C(=O)OCC1C1CC1,12.0,12.9
CC(=O)NC1C(=O)OCC1C1CC1,CC(=O)NC1=C(O)OCC1C1CC1,20.0,20.3
CC(=O)NC1C(=O)OCC1C1CC1,C=C(O)NC1=C(O)OCC1C1CC1,50.3,49.9